Reaction energies, computed (isolated molecules, 298.15 K, ±0.7 kcal/mol)

reaction	type	heat of reaction (kcal/mol)	Gibbs energy of reaction (kcal/mol)
CS(=O)(=O)c1cccs1 (2-methylsulfonylthiophene) + ClCl (chlorine) -> CS(=O)(=O)c1ccc(Cl)s1 + Cl (hydrogen chloride)	chlorination of the aromatic ring	-24.9	-24.5
CS(=O)(=O)c1cccs1 (2-methylsulfonylthiophene) + ClCl (chlorine) -> O=S(=O)(CCl)c1cccs1 + Cl (hydrogen chloride)	chlorination of a saturated carbon	-23.1	-22.5
CS(=O)(=O)c1cccs1 (2-methylsulfonylthiophene) + O[N+](=O)[O-] (nitric acid) -> CS(=O)(=O)c1sccc1[N+](=O)[O-] + O (water)	nitration of the aromatic ring with nitric acid	-23.1	-21.2
CS(=O)(=O)c1cccs1 (2-methylsulfonylthiophene) + O[N+](=O)[O-] (nitric acid) -> CS(=O)(=O)c1cc([N+](=O)[O-])cs1 + O (water)	nitration of the aromatic ring with nitric acid	-26.5	-25.2